# Bond dissociation enthalpies, calculated (isolated molecules, 298.15 K, machine-learned potential, ±1.9 kJ/mol)

## FC(F)(F)BCCCl

bond: radicals formed; bond dissociation enthalpy (kJ/mol)
B-H: FC(F)(F)[B]CCCl + [H]; 447
C-B: [BH]C(F)(F)F + [CH2]CCl; 446
C-F: [F] + F[C](F)BCCCl; 441
C-B: F[C](F)F + [BH]CCCl; 434
C-H: FC(F)(F)BC[CH]Cl + [H]; 382
C-H: FC(F)(F)B[CH]CCl + [H]; 379
C-Cl: [CH2]CBC(F)(F)F + [Cl]; 350
C-C: [CH2]BC(F)(F)F + [CH2]Cl; 330

## C=CC1CCC(CC)C1

C-H: [CH]=CC1CCC(CC)C1 + [H]; 465
C-H: C=[C]C1CCC(CC)C1 + [H]; 452
C-H: [CH2]CC1CCC(C=C)C1 + [H]; 425
C-H: C=CC1CCC([CH]C)C1 + [H]; 413
C-C: [CH]=C + CCC1C[CH]CC1; 407
C-H: C=CC1[CH]C(CC)CC1 + [H]; 405
C-H: C=CC1[CH]CC(CC)C1 + [H]; 404
C-H: C=CC1C[CH]C(CC)C1 + [H]; 403
C-H: C=CC1CC[C](CC)C1 + [H]; 401
C-C: [CH2]C1CCC(C=C)C1 + [CH3]; 374
C-C: C=CC1C[CH]CC1 + [CH2]C; 356
C-H: C=C[C]1CCC(CC)C1 + [H]; 339

## CC(O)c1c[nH]cn1

C-H: CC(O)c1[c][nH]cn1 + [H]; 505
C-H: CC(O)c1c[nH][c]n1 + [H]; 490
O-H: CC([O])c1c[nH]cn1 + [H]; 448
C-C: C[CH]O + [c]1c[nH]cn1; 445
C-H: [CH2]C(O)c1c[nH]cn1 + [H]; 432
N-H: CC(O)C1=C[N]C=N1 + [H]; 395
C-O: C[CH]c1c[nH]cn1 + [OH]; 359
C-H: C[C](O)c1c[nH]cn1 + [H]; 345
C-C: [CH3] + O[CH]c1c[nH]cn1; 317

## N#Cc1nc(Cl)cs1

C-C: [C]#N + Clc1cs[c]n1; 533
C-H: N#Cc1nc(Cl)[c]s1 + [H]; 504
C-Cl: N#Cc1n[c]cs1 + [Cl]; 403

## CC(O)C(O)C(=O)O

O-H: CC(O)C(O)C([O])=O + [H]; 471
C-O: CC(O)C(O)[C]=O + [OH]; 466
O-H: CC(O)C([O])C(=O)O + [H]; 461
O-H: CC([O])C(O)C(=O)O + [H]; 453
C-H: [CH2]C(O)C(O)C(=O)O + [H]; 433
C-O: C[CH]C(O)C(=O)O + [OH]; 409
C-H: C[C](O)C(O)C(=O)O + [H]; 393
C-O: CC(O)[CH]C(=O)O + [OH]; 382
C-C: CC(O)[CH]O + O=[C]O; 379
C-C: [CH3] + O=C(O)C(O)[CH]O; 367
C-H: CC(O)[C](O)C(=O)O + [H]; 362
C-C: C[CH]O + O=C(O)[CH]O; 309

## Cc1ncn(CN)n1

C-H: Cc1n[c]n(CN)n1 + [H]; 493
C-C: [CH3] + NCn1cn[c]n1; 469
N-H: Cc1ncn(C[NH])n1 + [H]; 432
C-H: [CH2]c1ncn(CN)n1 + [H]; 390
C-H: Cc1ncn([CH]N)n1 + [H]; 381
C-N: CC1=N[N]C=N1 + [CH2]N; 373
C-N: [CH2]n1cnc(C)n1 + [NH2]; 351

## NCCNC(=O)CCO

O-H: NCCNC(=O)CC[O] + [H]; 455
N-H: NCC[N]C(=O)CCO + [H]; 450
N-H: [NH]CCNC(=O)CCO + [H]; 419
C-N: [CH2]CN + [NH]C(=O)CCO; 417
C-N: [NH]CCN + O=[C]CCO; 415
C-H: NCCNC(=O)[CH]CO + [H]; 409
C-O: [CH2]CC(=O)NCCN + [OH]; 408
C-H: NCCNC(=O)C[CH]O + [H]; 392
C-H: NC[CH]NC(=O)CCO + [H]; 387
C-H: N[CH]CNC(=O)CCO + [H]; 384
C-C: NCCN[C]=O + [CH2]CO; 381
C-N: [NH2] + [CH2]CNC(=O)CCO; 369
C-C: [CH2]C(=O)NCCN + [CH2]O; 362
C-C: [CH2]N + [CH2]NC(=O)CCO; 328

## CC(C)c1cc[nH]n1

C-H: CC(C)c1[c]c[nH]n1 + [H]; 503
C-H: CC(C)c1c[c][nH]n1 + [H]; 498
C-C: C[CH]C + [c]1cc[nH]n1; 447
N-H: CC(C)C1=N[N]C=C1 + [H]; 442
C-H: [CH2]C(C)c1cc[nH]n1 + [H]; 426
C-H: C[C](C)c1cc[nH]n1 + [H]; 365
C-C: [CH3] + C[CH]c1cc[nH]n1; 331